# Computed isomers (gas phase, 298.15 K, ±0.8 kJ/mol)

## C6H10O2Si

{"isomer": "O=C(O)[C@@H]1C[C@@H]1/C=C\\[SiH3]", "enthalpy_above_the_lowest_of_these_kj_per_mol": 6.8}
{"isomer": "O=C(O)[C@@H]1C[C@H]1/C=C\\[SiH3]", "enthalpy_above_the_lowest_of_these_kj_per_mol": 2.2}
{"isomer": "O=C(O)[C@@H]1C[C@H]1/C=C/[SiH3]", "enthalpy_above_the_lowest_of_these_kj_per_mol": 0.4}
{"isomer": "O=C(O)[C@@H]1C[C@@H]1/C=C/[SiH3]", "enthalpy_above_the_lowest_of_these_kj_per_mol": 0.0}

## C10H10

{"isomer": "CC#C[C@H]1[C@H]2C=CC=C[C@@H]12", "enthalpy_above_the_lowest_of_these_kj_per_mol": 2.7}
{"isomer": "CC#C[C@@H]1[C@H]2C=CC=C[C@@H]12", "enthalpy_above_the_lowest_of_these_kj_per_mol": 0.0}

## C10H17NO

{"isomer": "CO/C(CC1CC1)=N\\CC1CC1", "enthalpy_above_the_lowest_of_these_kj_per_mol": 17.7}
{"isomer": "CO/C(CC1CC1)=N/CC1CC1", "enthalpy_above_the_lowest_of_these_kj_per_mol": 0.0}